Reaction enthalpies from bond strengths (calculated, gas phase, 298.15 K, bond dissociation enthalpies in kJ/mol, ±2 kJ/mol):

NC(=O)COC(=O)C(N)Cl + O -> NC(=O)COC(=O)C(N)(O)Cl + [H][H]
Broken: C-H in NC(=O)COC(=O)C(N)Cl 358.3, O-H in O 496.4
Formed: C-O in NC(=O)COC(=O)C(N)(O)Cl 354.1, H-H in [H][H] 435.4
ΔH = 854.7 - 789.5 = 65.2 kJ/mol